Geometry and vibrations, calculated (gas phase, Å, at the energy minimum)

COC(=O)[C@H]1C[C@H](N)[C@H](SC(N)=O)[C@@H]1Cl, C8H13ClN2O3S

Vibrational wavenumbers, cm⁻¹: 29, 34, 52, 58, 66, 110, 126, 155, 163, 199, 209, 218, 266, 281, 292, 342, 352, 388, 404, 462, 468, 474, 499, 638, 664, 677, 691, 715, 755, 784, 845, 861, 872, 890, 948, 982, 997, 1037, 1070, 1091, 1101, 1144, 1158, 1186, 1208, 1212, 1223, 1240, 1272, 1284, 1296, 1307, 1332, 1336, 1345, 1381, 1427, 1480, 1485, 1497, 1507, 1625, 1661, 1756, 1790, 3067, 3074, 3086, 3093, 3108, 3146, 3151, 3152, 3184, 3500, 3590, 3598, 3734
Zero-point energy: 138.5 kcal/mol
Entropy at 298.15 K (vibrations below 60 cm^-1 counted as 60): 547.1 J/(mol K)
Rotational constants (GHz): 0.578, 0.388, 0.305

28
COC(=O)[C@H]1C[C@H](N)[C@H](SC(N)=O)[C@@H]1Cl
N 1.039 -2.752 -1.341
H -1.247 0.748 -2.270
S 0.056 -2.128 1.485
H 0.779 -0.042 0.716
Cl -2.165 -1.513 -0.921
C 1.105 -1.343 -0.987
C -0.450 0.491 -1.576
H -1.111 4.483 0.061
C 0.184 1.781 -1.095
C 0.258 -0.866 0.226
H -1.552 0.366 0.341
O -0.754 2.662 -0.724
C -1.010 -0.258 -0.361
C -0.240 3.889 -0.187
H 0.375 4.394 -0.927
H -0.676 -2.723 3.989
C -0.315 -1.043 2.861
C 0.583 -0.477 -2.157
H 1.389 0.052 -2.657
H 0.355 3.687 0.699
H 1.459 -3.329 -0.625
H 0.077 -3.049 -1.452
H 0.101 -1.132 -2.879
O 1.368 1.994 -1.025
O -0.350 0.163 2.778
H -0.878 -1.210 4.795
H 2.149 -1.115 -0.778
N -0.527 -1.731 4.012

COC(=O)[C@H]1C[C@@H](N)[C@H](SC(N)=O)[C@H]1Cl, C8H13ClN2O3S

Vibrational wavenumbers, cm⁻¹: 33, 45, 54, 89, 104, 116, 138, 155, 164, 186, 198, 206, 250, 259, 304, 346, 373, 385, 426, 444, 472, 480, 489, 530, 616, 677, 692, 749, 778, 814, 838, 859, 898, 917, 957, 992, 1022, 1047, 1075, 1096, 1099, 1155, 1185, 1189, 1198, 1213, 1221, 1248, 1260, 1287, 1300, 1306, 1328, 1336, 1368, 1423, 1427, 1482, 1487, 1497, 1506, 1623, 1658, 1746, 1775, 3067, 3074, 3076, 3119, 3120, 3134, 3148, 3151, 3183, 3488, 3580, 3601, 3739
Zero-point energy: 138.8 kcal/mol
Entropy at 298.15 K (vibrations below 60 cm^-1 counted as 60): 540.6 J/(mol K)
Rotational constants (GHz): 0.891, 0.316, 0.277

28
COC(=O)[C@H]1C[C@@H](N)[C@H](SC(N)=O)[C@H]1Cl
Cl 0.649 -1.943 -1.643
O -2.147 -1.033 0.396
C -0.704 1.484 -0.013
S 2.499 -0.672 1.113
H -0.959 0.716 -2.066
H 0.945 1.684 1.368
N 4.657 0.761 0.740
C 0.562 -0.320 -0.909
C -3.642 -1.935 -1.547
H -4.105 -2.118 -2.509
H -1.310 0.061 2.222
H -0.206 2.332 -0.479
O 2.791 1.617 -0.218
C 3.336 0.751 0.431
H -4.367 -1.551 -0.834
C -0.808 0.355 -1.052
C 0.804 -0.343 0.597
H 5.229 1.455 0.295
H -3.197 -2.845 -1.152
N -0.617 0.787 2.366
H -1.676 1.810 0.349
C 0.163 0.961 1.155
H -0.020 0.499 3.130
H 5.094 -0.036 1.162
C -1.917 -0.611 -0.714
H 0.258 -1.190 1.014
O -2.621 -0.959 -1.793
H 1.308 0.288 -1.410

COC(=O)[C@H]1C[C@H](/C=N/O)N[C@H](N)C1, C8H15N3O3

Vibrational wavenumbers, cm⁻¹: 26, 46, 66, 103, 119, 150, 164, 177, 225, 254, 263, 309, 327, 346, 350, 403, 407, 434, 475, 514, 545, 589, 635, 661, 802, 821, 844, 860, 892, 928, 939, 954, 968, 986, 1038, 1070, 1101, 1122, 1131, 1154, 1186, 1192, 1200, 1214, 1216, 1243, 1258, 1276, 1306, 1329, 1346, 1368, 1370, 1389, 1412, 1426, 1456, 1471, 1478, 1489, 1497, 1503, 1508, 1662, 1705, 1789, 2966, 3016, 3042, 3048, 3058, 3065, 3119, 3123, 3125, 3147, 3180, 3494, 3496, 3586, 3844
Zero-point energy: 154.1 kcal/mol
Entropy at 298.15 K (vibrations below 60 cm^-1 counted as 60): 501.2 J/(mol K)
Rotational constants (GHz): 0.752, 0.492, 0.336

29
COC(=O)[C@H]1C[C@H](/C=N/O)N[C@H](N)C1
N 3.244 -0.837 -0.667
H -0.682 -2.605 3.711
C 1.062 0.112 -0.458
C 0.613 0.821 0.815
H 0.758 0.327 -2.455
H 0.928 1.865 0.755
H 0.811 -0.956 -0.385
H -2.653 1.169 -0.281
N -1.649 1.269 -2.736
H -1.442 0.749 -3.578
H 5.015 -1.389 -0.833
C -1.393 -0.620 1.284
H -2.300 -2.407 2.980
H -1.266 2.199 -2.852
H -1.369 2.379 -0.395
O -0.814 -1.074 2.409
H -1.198 1.397 1.801
N 0.419 0.760 -1.603
C -1.228 -2.387 2.801
C 2.540 0.222 -0.622
H 1.087 0.366 1.682
H -1.361 -0.407 -1.580
H 2.995 1.207 -0.706
O 4.602 -0.523 -0.814
H -0.984 -3.107 2.024
C -0.912 0.777 0.948
O -2.198 -1.260 0.656
C -1.575 1.308 -0.319
C -1.049 0.643 -1.581

COC(=O)[C@H]1C[C@H](NC(=O)N[C@H]2CCCCO2)[C@H](Cl)CN1, C13H22ClN3O4

Vibrational wavenumbers, cm⁻¹: 11, 31, 34, 50, 64, 68, 89, 102, 112, 152, 163, 179, 204, 209, 237, 251, 271, 289, 310, 338, 345, 362, 376, 404, 420, 469, 474, 487, 523, 526, 544, 553, 622, 642, 723, 740, 761, 786, 791, 823, 832, 855, 869, 879, 894, 920, 934, 944, 958, 986, 1009, 1033, 1059, 1068, 1080, 1082, 1088, 1121, 1126, 1144, 1157, 1174, 1186, 1189, 1214, 1219, 1238, 1242, 1252, 1272, 1279, 1290, 1298, 1308, 1317, 1338, 1349, 1363, 1370, 1373, 1374, 1384, 1388, 1392, 1412, 1414, 1436, 1472, 1479, 1483, 1484, 1492, 1494, 1496, 1501, 1506, 1510, 1513, 1586, 1758, 1808, 2991, 2997, 3021, 3034, 3035, 3038, 3051, 3067, 3072, 3085, 3089, 3092, 3094, 3106, 3106, 3111, 3113, 3150, 3180, 3526, 3580, 3657
Zero-point energy: 229.3 kcal/mol
Entropy at 298.15 K (vibrations below 60 cm^-1 counted as 60): 628.4 J/(mol K)
Rotational constants (GHz): 0.447, 0.164, 0.153

43
COC(=O)[C@H]1C[C@H](NC(=O)N[C@H]2CCCCO2)[C@H](Cl)CN1
C 0.211 -3.497 -2.829
H -1.037 -2.472 -4.281
O -0.904 3.942 2.500
O 1.015 4.093 1.343
C -0.572 -2.283 -3.312
H -1.366 -2.046 -2.600
H 0.238 1.951 0.229
H 0.092 -1.056 2.526
C -1.668 -0.420 1.463
C 1.867 -1.144 0.666
C 0.176 1.067 2.191
O 1.002 -0.810 -2.187
N 2.475 -1.461 -0.535
C -0.631 5.246 3.025
H -2.273 2.269 1.678
C -0.170 -0.357 1.733
Cl -2.164 -2.042 0.885
C 0.948 -3.152 -1.539
C -0.313 2.092 1.161
H 1.255 1.132 2.325
H -2.195 -0.267 2.403
O 2.467 -1.198 1.727
H 0.306 5.242 3.576
H 1.605 -3.967 -1.233
H -1.667 0.430 -0.519
H 3.428 -1.752 -0.416
H -1.463 5.477 3.681
C -2.113 0.638 0.457
H -3.193 0.590 0.329
H 0.933 -3.788 -3.599
H 0.237 -0.521 -0.367
H 2.576 -2.097 -2.469
C 0.024 3.483 1.641
H 0.234 -2.977 -0.733
H -0.162 -0.184 -3.704
N -1.740 1.983 0.866
N 0.570 -0.745 0.557
C 1.796 -1.898 -1.724
H -0.303 1.269 3.153
C 0.363 -1.095 -3.427
H 1.132 -1.293 -4.185
H -0.566 5.969 2.216
H -0.448 -4.350 -2.672

COC(=O)[C@H]1C[C@@H](NC(=O)N[C@H]2CCCCO2)[C@@H](Cl)CN1, C13H22ClN3O4

Vibrational wavenumbers, cm⁻¹: 18, 22, 34, 43, 64, 69, 74, 93, 129, 140, 161, 187, 198, 217, 227, 240, 246, 296, 323, 338, 350, 367, 378, 403, 445, 465, 469, 475, 495, 523, 542, 570, 591, 642, 677, 729, 764, 777, 791, 808, 837, 859, 876, 882, 924, 930, 936, 957, 983, 1003, 1015, 1039, 1069, 1071, 1080, 1102, 1106, 1138, 1147, 1158, 1167, 1186, 1191, 1202, 1216, 1221, 1226, 1237, 1252, 1259, 1272, 1289, 1290, 1297, 1318, 1327, 1346, 1355, 1362, 1371, 1376, 1382, 1388, 1396, 1414, 1417, 1424, 1479, 1479, 1484, 1488, 1495, 1496, 1497, 1500, 1508, 1508, 1516, 1561, 1744, 1796, 2887, 2930, 2989, 3019, 3027, 3037, 3039, 3055, 3066, 3068, 3086, 3092, 3105, 3109, 3114, 3121, 3128, 3151, 3183, 3564, 3585, 3629
Zero-point energy: 229.0 kcal/mol
Entropy at 298.15 K (vibrations below 60 cm^-1 counted as 60): 633.5 J/(mol K)
Rotational constants (GHz): 0.624, 0.102, 0.094

43
COC(=O)[C@H]1C[C@@H](NC(=O)N[C@H]2CCCCO2)[C@@H](Cl)CN1
C 4.699 1.913 0.844
C -2.943 -2.739 -0.005
N -0.048 0.455 0.350
N 3.292 2.608 -0.973
H -3.208 -1.117 -1.391
C -4.102 -3.577 -0.535
H 2.415 0.349 1.373
O 4.706 1.224 1.990
H -5.464 -3.197 1.092
H -5.572 -1.372 -1.348
H -4.114 -3.522 -1.627
H 1.941 2.051 1.267
H -6.270 -3.548 -0.436
H 5.829 2.558 3.116
H -2.858 -2.851 1.079
C -3.193 -1.270 -0.307
H 0.323 1.522 -2.156
H -0.438 1.197 0.911
C 5.823 1.507 2.842
H 2.678 1.348 -2.582
C 2.354 2.234 -2.010
O -4.409 -0.836 0.266
O 5.543 2.716 0.538
O -0.712 -0.827 -1.426
H 1.503 -0.094 -0.860
H 2.237 3.062 -2.705
H 4.160 2.968 -1.343
C -0.972 -0.292 -0.359
H -3.968 -4.626 -0.271
H -1.996 -3.030 -0.458
C 3.545 1.521 -0.052
H -2.270 -0.198 1.226
H 3.883 0.604 -0.572
C -5.518 -1.548 -0.266
C -5.417 -3.037 0.013
H 6.753 1.265 2.335
Cl 0.238 3.338 -0.687
H -6.400 -1.111 0.197
C 1.011 1.879 -1.395
C 2.258 1.180 0.690
N -2.193 -0.391 0.242
H 5.688 0.881 3.716
C 1.185 0.802 -0.322

COC(=O)[C@H]1C[C@@H](NC(=O)N[C@@H]2CCCCO2)[C@H](Cl)CN1, C13H22ClN3O4

Vibrational wavenumbers, cm⁻¹: 20, 27, 33, 51, 70, 74, 83, 99, 119, 139, 154, 176, 204, 230, 248, 251, 269, 291, 328, 334, 352, 363, 404, 421, 448, 455, 473, 492, 505, 512, 524, 576, 622, 655, 672, 714, 770, 780, 792, 811, 832, 860, 883, 888, 918, 928, 947, 959, 993, 1006, 1020, 1062, 1064, 1077, 1086, 1092, 1116, 1128, 1141, 1161, 1181, 1186, 1194, 1203, 1217, 1220, 1226, 1241, 1242, 1264, 1274, 1287, 1302, 1306, 1324, 1328, 1344, 1350, 1366, 1372, 1382, 1385, 1391, 1400, 1413, 1414, 1424, 1477, 1479, 1480, 1482, 1487, 1493, 1497, 1500, 1507, 1508, 1512, 1556, 1770, 1796, 2901, 2952, 2987, 3025, 3029, 3039, 3039, 3046, 3052, 3069, 3084, 3091, 3096, 3105, 3113, 3116, 3122, 3154, 3186, 3555, 3565, 3608
Zero-point energy: 229.3 kcal/mol
Entropy at 298.15 K (vibrations below 60 cm^-1 counted as 60): 628.4 J/(mol K)
Rotational constants (GHz): 0.550, 0.116, 0.107

43
COC(=O)[C@H]1C[C@@H](NC(=O)N[C@@H]2CCCCO2)[C@H](Cl)CN1
H -0.486 -4.318 -0.177
H 0.310 3.030 1.836
O -0.882 -3.381 -4.716
H -0.080 2.573 5.326
H -2.291 -1.148 -2.110
H -2.142 -1.843 -6.370
C -0.830 -2.313 -4.162
C -0.302 -3.354 -0.646
H 0.779 -3.151 -0.594
C -1.214 -0.986 -2.020
H 2.590 2.226 1.285
C 1.960 2.835 4.630
N -0.816 -3.368 -2.001
C -0.835 -0.900 -0.539
O -1.009 -1.140 -4.778
C 2.671 3.041 3.297
H -2.482 0.382 -0.347
H 0.225 -0.644 -0.467
C -1.033 -2.264 0.120
O -1.708 2.293 0.816
H -2.094 -2.495 0.185
H 0.111 3.785 4.049
H 2.266 1.884 5.071
C -1.257 -1.241 -6.188
C -1.091 1.247 0.752
H 2.216 3.627 5.335
N 0.168 1.064 1.292
H 2.482 1.016 2.568
H -0.969 -0.041 -2.501
H -0.499 -4.169 -2.530
C -0.491 -2.142 -2.697
H -0.405 -1.697 -6.685
H 0.593 -1.926 -2.673
Cl -0.423 -2.236 1.804
O 0.096 1.806 3.474
H 0.377 0.117 1.573
C 0.661 2.058 2.195
C 2.177 2.024 2.273
C 0.458 2.809 4.410
N -1.608 0.148 0.095
H 2.458 4.049 2.929
H 3.752 2.967 3.416
H -1.403 -0.223 -6.528